**Calculated binding of pairs of molecules (gas phase, best geometry found, against the relaxed molecules far apart, from a machine-learned potential, ±0.004 eV)**

pair: binding energy (eV)
BCCC#N with CC: 0.096
OO with S=C=S: 0.098
CC#CCC with CCl: 0.131

19
BCCC#N and CC, binding energy 0.096 eV
B 1.6157 -0.5982 0.4634
C 0.4376 -1.5284 0.8785
C -0.3536 -2.1526 -0.2735
C -1.3654 -3.1040 0.1886
N -2.1578 -3.8500 0.5789
H 2.1201 0.1197 1.2664
H 2.0820 -0.6599 -0.6328
H 0.9288 -2.3263 1.4563
H -0.2327 -1.0509 1.5945
H -0.8595 -1.3784 -0.8503
H 0.3157 -2.6717 -0.9588
C -0.3658 1.6505 -0.3406
C -0.2677 3.1495 -0.5846
H 0.4748 1.1313 -0.8076
H -0.3625 1.4260 0.7254
H -1.2807 1.2375 -0.7643
H -1.1111 3.6731 -0.1378
H -0.2619 3.3752 -1.6494
H 0.6439 3.5579 -0.1524

7
OO and S=C=S, binding energy 0.098 eV
O 1.4836 0.5971 -0.3955
O 1.2815 -0.8271 -0.2050
H 0.7734 0.9433 0.1602
H 2.0693 -1.0428 0.3047
S -2.1211 -0.8418 -1.1522
C -1.8730 0.1069 0.0422
S -1.6138 1.0644 1.2456

18
CC#CCC and CCl, binding energy 0.131 eV
C 0.4359 -1.1405 2.6959
C 0.5648 -0.2119 1.5754
C 0.6706 0.5610 0.6540
C 0.8172 1.4704 -0.4840
C 1.6015 0.8407 -1.6333
H -0.4178 -1.8025 2.5568
H 0.2957 -0.6010 3.6307
H 1.3280 -1.7566 2.7911
H -0.1726 1.7648 -0.8361
H 1.3153 2.3804 -0.1467
H 1.6878 1.5431 -2.4609
H 2.6021 0.5613 -1.3089
H 1.0952 -0.0517 -1.9953
C -2.3951 -0.7734 -0.8703
Cl -2.0306 -0.0562 -2.4601
H -1.5304 -0.6384 -0.2298
H -3.2594 -0.2637 -0.4611
H -2.6081 -1.8257 -1.0172